Computed conformers (gas phase, atoms numbered as in the SMILES, hydrogens last, ±0.1 kcal/mol)

C=C[C@@H](OC/C=C/OC(C)=O)C(=C)C

{"conformer": "1", "shape": "C1-C2-C3-O4 -3°; C2-C3-O4-C5 -171°; C3-O4-C5-C6 174°; O4-C5-C6-C7 120°; C6-C7-O8-C9 -179°", "relative_energy_kcal_per_mol": 0.00}
{"conformer": "2", "shape": "C1-C2-C3-O4 122°; C2-C3-O4-C5 -67°; C3-O4-C5-C6 -68°; O4-C5-C6-C7 115°; C6-C7-O8-C9 164°", "relative_energy_kcal_per_mol": 0.05}
{"conformer": "3", "shape": "C1-C2-C3-O4 121°; C2-C3-O4-C5 -71°; C3-O4-C5-C6 -173°; O4-C5-C6-C7 -119°; C6-C7-O8-C9 178°", "relative_energy_kcal_per_mol": 1.28}
{"conformer": "4", "shape": "C1-C2-C3-O4 124°; C2-C3-O4-C5 -69°; C3-O4-C5-C6 -174°; O4-C5-C6-C7 -119°; C6-C7-O8-C9 -179°", "relative_energy_kcal_per_mol": 1.32}
{"conformer": "5", "shape": "C1-C2-C3-O4 124°; C2-C3-O4-C5 -72°; C3-O4-C5-C6 177°; O4-C5-C6-C7 -2°; C6-C7-O8-C9 177°", "relative_energy_kcal_per_mol": 1.60}

C=C[C@@H](OC/C=C\OC(C)=O)C(=C)C

{"conformer": "1", "shape": "C1-C2-C3-O4 -1°; C2-C3-O4-C5 -171°; C3-O4-C5-C6 179°; O4-C5-C6-C7 -130°; C6-C7-O8-C9 178°", "relative_energy_kcal_per_mol": 0.00}
{"conformer": "2", "shape": "C1-C2-C3-O4 123°; C2-C3-O4-C5 -70°; C3-O4-C5-C6 -176°; O4-C5-C6-C7 -137°; C6-C7-O8-C9 175°", "relative_energy_kcal_per_mol": 0.77}
{"conformer": "3", "shape": "C1-C2-C3-O4 -13°; C2-C3-O4-C5 -81°; C3-O4-C5-C6 173°; O4-C5-C6-C7 124°; C6-C7-O8-C9 -179°", "relative_energy_kcal_per_mol": 1.10}
{"conformer": "4", "shape": "C1-C2-C3-O4 121°; C2-C3-O4-C5 -72°; C3-O4-C5-C6 -180°; O4-C5-C6-C7 126°; C6-C7-O8-C9 -179°", "relative_energy_kcal_per_mol": 1.15}

CC#CCO[P@@](C)(=O)OC

{"conformer": "1", "shape": "C3-C4-O5-P6 81°; C4-O5-P6-C7 -98°; O5-P6-O9-C10 -75°", "relative_energy_kcal_per_mol": 0.00}
{"conformer": "2", "shape": "C3-C4-O5-P6 -97°; C4-O5-P6-C7 -142°; O5-P6-O9-C10 -83°", "relative_energy_kcal_per_mol": 0.28}
{"conformer": "3", "shape": "C3-C4-O5-P6 170°; C4-O5-P6-C7 -174°; O5-P6-O9-C10 -158°", "relative_energy_kcal_per_mol": 1.60}
{"conformer": "4", "shape": "C3-C4-O5-P6 177°; C4-O5-P6-C7 -175°; O5-P6-O9-C10 -156°", "relative_energy_kcal_per_mol": 1.62}
{"conformer": "5", "shape": "C3-C4-O5-P6 168°; C4-O5-P6-C7 -171°; O5-P6-O9-C10 -158°", "relative_energy_kcal_per_mol": 1.62}

O=C(NC([N+](=O)[O-])[N+](=O)[O-])c1ccccc1

{"conformer": "1", "shape": "O1-C2-N3-C4 8°; C2-N3-C4-N5 -153°; N3-C4-N5-O6 123°; N3-C4-N8-O9 -7°; O1-C2-C11-C12 -21°", "relative_energy_kcal_per_mol": 0.00}
{"conformer": "2", "shape": "O1-C2-N3-C4 10°; C2-N3-C4-N5 109°; N3-C4-N5-O6 -10°; N3-C4-N8-O9 -54°; O1-C2-C11-C12 -157°", "relative_energy_kcal_per_mol": 0.37}
{"conformer": "3", "shape": "O1-C2-N3-C4 159°; C2-N3-C4-N5 -122°; N3-C4-N5-O6 124°; N3-C4-N8-O9 165°; O1-C2-C11-C12 133°", "relative_energy_kcal_per_mol": 4.71}
{"conformer": "4", "shape": "O1-C2-N3-C4 0°; C2-N3-C4-N5 79°; N3-C4-N5-O6 -21°; N3-C4-N8-O9 128°; O1-C2-C11-C12 -155°", "relative_energy_kcal_per_mol": 5.07}

CSCSSCc1ccc(Cl)cc1

{"conformer": "1", "shape": "C1-S2-C3-S4 -78°; S2-C3-S4-S5 180°; C3-S4-S5-C6 -92°; S4-S5-C6-C7 59°; S5-C6-C7-C8 72°", "relative_energy_kcal_per_mol": 0.00}
{"conformer": "2", "shape": "C1-S2-C3-S4 63°; S2-C3-S4-S5 50°; C3-S4-S5-C6 85°; S4-S5-C6-C7 -59°; S5-C6-C7-C8 -68°", "relative_energy_kcal_per_mol": 0.42}
{"conformer": "3", "shape": "C1-S2-C3-S4 -65°; S2-C3-S4-S5 -59°; C3-S4-S5-C6 -89°; S4-S5-C6-C7 59°; S5-C6-C7-C8 73°", "relative_energy_kcal_per_mol": 0.49}
{"conformer": "4", "shape": "C1-S2-C3-S4 63°; S2-C3-S4-S5 65°; C3-S4-S5-C6 -93°; S4-S5-C6-C7 -180°; S5-C6-C7-C8 91°", "relative_energy_kcal_per_mol": 1.31}
{"conformer": "5", "shape": "C1-S2-C3-S4 -74°; S2-C3-S4-S5 171°; C3-S4-S5-C6 -85°; S4-S5-C6-C7 -59°; S5-C6-C7-C8 105°", "relative_energy_kcal_per_mol": 2.23}

OB(O)c1cnnnc1OCc1cccc2cncnc12

{"conformer": "1", "shape": "H22-O1-B2-O3 179°; O1-B2-O3-H23 0°; O1-B2-C4-C5 162°; N8-C9-O10-C11 -19°; C9-O10-C11-C12 -70°; hydrogen bond O1-H···N20 2.24 Å", "relative_energy_kcal_per_mol": 0.00}
{"conformer": "2", "shape": "H22-O1-B2-O3 180°; O1-B2-O3-H23 0°; O1-B2-C4-C5 159°; N8-C9-O10-C11 -17°; C9-O10-C11-C12 178°; hydrogen bond O1-H···N20 2.08 Å", "relative_energy_kcal_per_mol": 1.32}
{"conformer": "3", "shape": "H22-O1-B2-O3 179°; O1-B2-O3-H23 0°; O1-B2-C4-C5 -179°; N8-C9-O10-C11 0°; C9-O10-C11-C12 81°", "relative_energy_kcal_per_mol": 2.68}
{"conformer": "4", "shape": "H22-O1-B2-O3 -179°; O1-B2-O3-H23 176°; O1-B2-C4-C5 151°; N8-C9-O10-C11 -19°; C9-O10-C11-C12 -66°; hydrogen bond O1-H···N20 2.12 Å", "relative_energy_kcal_per_mol": 3.81}